Reaction enthalpies from bond strengths, calculated (isolated molecules, 298.15 K, bond dissociation enthalpies in kJ/mol, ±2 kJ/mol)

C=CCC(CC)=NO + O → C=CCC(CCO)=NO + [H][H]
Broken: C-H in C=CCC(CC)=NO 425.5, O-H in O 496.4
Formed: C-O in C=CCC(CCO)=NO 401.9, H-H in [H][H] 435.4
ΔH = 921.9 - 837.3 = 84.6 kJ/mol